Calculated effects of one substituent (isolated molecules, 298.15 K, from a machine-learned potential, ±0.6 kcal/mol)

Bond dissociation enthalpy

| substituent | molecule | product | bond dissociation enthalpy (kcal/mol) |
| --- | --- | --- | --- |
| phenoxy | OC(Oc1ccccc1)c1ccccc1 | O[CH]Oc1ccccc1 + [c]1ccccc1 | 101.1 |
| trimethylsilyl | C[Si](C)(C)C(O)c1ccccc1 | C[Si](C)(C)[CH]O + [c]1ccccc1 | 95.9 |
| vinyl | C=CC(O)c1ccccc1 | C=C[CH]O + [c]1ccccc1 | 83.1 |
| methoxycarbonyl | COC(=O)C(O)c1ccccc1 | COC(=O)[CH]O + [c]1ccccc1 | 87.6 |
| cyclopropyl | OC(c1ccccc1)C1CC1 | O[CH]C1CC1 + [c]1ccccc1 | 97.9 |

Deprotonation enthalpy

| substituent | molecule | product | deprotonation enthalpy (kcal/mol) |
| --- | --- | --- | --- |
| benzyl | CS(=O)(=O)C(Cc1ccccc1)c1ccccc1 | CS(=O)(=O)[C-](Cc1ccccc1)c1ccccc1 | 352.2 |
| H | CS(=O)(=O)Cc1ccccc1 | CS(=O)(=O)[CH-]c1ccccc1 | 352.7 |
| trimethylsilyl | C[Si](C)(C)C(c1ccccc1)S(C)(=O)=O | C[Si](C)(C)[C-](c1ccccc1)S(C)(=O)=O | 349.0 |
| mercapto | CS(=O)(=O)C(S)c1ccccc1 | CS(=O)(=O)[C-](S)c1ccccc1 | 346.4 |
| carboxymethyl | CS(=O)(=O)C(CC(=O)O)c1ccccc1 | CS(=O)(=O)[C-](CC(=O)O)c1ccccc1 | 342.8 |